**Reaction energies (computed, gas phase, 298.15 K, ±0.03 eV)**

reaction                                             type                                heat of reaction (eV)
COC(=O)C1CCCCC1O + ClCl = COC(=O)C1(Cl)CCCCC1O + Cl  chlorination of a saturated carbon  -1.180
COC(=O)C1CCCCC1O + O = CO + O=C(O)C1CCCCC1O          hydrolysis of the C(=O)-O bond      0.219
COC(=O)C1CCCCC1O = COC(=O)C1CCCCC1=O + [H][H]        loss of hydrogen from the alcohol   0.806
COC(=O)C1CCCCC1O + ClCl = COC(=O)C1CCCC(Cl)C1O + Cl  chlorination of a saturated carbon  -1.361
COC(=O)C1CCCCC1O + C = CC1CCCCC1O + COC=O            exchange of groups with methane     0.483
COC(=O)C1CCCCC1O = COC(=O)C1C=CCCC1 + O              loss of water                       0.576
COC(=O)C1CCCCC1O = COC(=O)C1=CCCCC1 + O              loss of water                       0.438